Conformers, calculated (gas phase, atoms numbered as in the SMILES, hydrogens last, ±0.1 kcal/mol)

C[C@H]1CO[C@H](P(C)C)[C@@](Cl)(CNc2cc(N)sc2C(F)(F)F)C1

conformer,shape,ΔE (kcal/mol)
1,O4-C5-P6-C7 70°; C5-C9-C11-N12 67°; C9-C11-N12-C13 -80°; C11-N12-C13-C14 -42°; C14-C15-N16-H41 -151°; C1 on C2 equatorial; P6 on C5 equatorial; Cl10 on C9 axial; C11 on C9 equatorial,0.00
2,O4-C5-P6-C7 69°; C5-C9-C11-N12 70°; C9-C11-N12-C13 -78°; C11-N12-C13-C14 -41°; C14-C15-N16-H41 -23°; C1 on C2 equatorial; P6 on C5 equatorial; Cl10 on C9 axial; C11 on C9 equatorial,0.02
3,O4-C5-P6-C7 47°; C5-C9-C11-N12 -75°; C9-C11-N12-C13 156°; C11-N12-C13-C14 -12°; C14-C15-N16-H41 154°; C1 on C2 equatorial; P6 on C5 equatorial; Cl10 on C9 axial; C11 on C9 equatorial,5.53
4,O4-C5-P6-C7 65°; C5-C9-C11-N12 -72°; C9-C11-N12-C13 -171°; C11-N12-C13-C14 -168°; C14-C15-N16-H41 149°; C1 on C2 equatorial; P6 on C5 equatorial; Cl10 on C9 axial; C11 on C9 equatorial,6.17
5,O4-C5-P6-C7 71°; C5-C9-C11-N12 74°; C9-C11-N12-C13 -171°; C11-N12-C13-C14 -119°; C14-C15-N16-H41 -149°; C1 on C2 equatorial; P6 on C5 equatorial; Cl10 on C9 axial; C11 on C9 equatorial,8.37

C[C@H]1CO[C@@H](P(C)C)[C@@](Cl)(CNc2cc(N)sc2C(F)(F)F)C1

conformer,shape,ΔE (kcal/mol)
1,O4-C5-P6-C7 -42°; C5-C9-C11-N12 -59°; C9-C11-N12-C13 175°; C11-N12-C13-C14 -20°; C14-C15-N16-H41 -151°; C1 on C2 equatorial; P6 on C5 axial; Cl10 on C9 axial; C11 on C9 equatorial,0.00
2,O4-C5-P6-C7 -66°; C5-C9-C11-N12 65°; C9-C11-N12-C13 -172°; C11-N12-C13-C14 -15°; C14-C15-N16-H41 152°; hydrogen bond N12-H···O4 2.17 Å,2.67
3,O4-C5-P6-C7 -42°; C5-C9-C11-N12 180°; C9-C11-N12-C13 119°; C11-N12-C13-C14 -31°; C14-C15-N16-H41 -23°; C1 on C2 equatorial; P6 on C5 axial; Cl10 on C9 axial; C11 on C9 equatorial,3.17
4,O4-C5-P6-C7 -163°; C5-C9-C11-N12 62°; C9-C11-N12-C13 -171°; C11-N12-C13-C14 -20°; C14-C15-N16-H41 -22°; hydrogen bond N12-H···O4 2.20 Å,3.55
5,O4-C5-P6-C7 -64°; C5-C9-C11-N12 177°; C9-C11-N12-C13 -86°; C11-N12-C13-C14 -41°; C14-C15-N16-H41 -21°,3.76

C[C@H]1CO[C@]2(F)SCCC[C@H](F)[C@@H]2C1

conformer,shape,ΔE (kcal/mol)
1,C1 on C2 equatorial; F6 on C5 axial; S7 on C5 equatorial; C11 on C13 axial,0.00
2,differs in other angles,0.73
3,differs in other angles,1.63
4,differs in other angles,4.55
5,differs in other angles,6.18

C[C@H]1CO[C@]2(F)SCCC[C@@H](F)[C@H]2C1

conformer,shape,ΔE (kcal/mol)
1,C1 on C2 equatorial; F6 on C5 axial; S7 on C5 equatorial; C11 on C13 equatorial,0.00
2,C1 on C2 equatorial; F6 on C5 axial; S7 on C5 equatorial; C11 on C13 equatorial,0.67
3,C1 on C2 equatorial; F6 on C5 axial; S7 on C5 equatorial; C11 on C13 equatorial,2.15
4,differs in other angles,6.63